Isomers, calculated (isolated molecules, 298.15 K)

C8H7FO2 (±2 kJ/mol):

isomer	enthalpy above the lowest of these (kJ/mol)
Fc1ccc([C@H]2COO2)cc1	392
O=C=C(CF)Cc1ccco1	198
O=C=C(CCF)c1ccco1	193
O=C[C@H](F)/C=C/c1ccco1	187
F[C@H]1O[C@@H]1Oc1ccccc1	173
O=C(F)COc1ccccc1	51
O=COCc1ccc(F)cc1	39
O=C(O)[C@H](F)c1ccccc1	0

C7H9NO4 (±0.9 kJ/mol):

isomer	enthalpy above the lowest of these (kJ/mol)
COC(=O)CC(=O)/N=C\[C@H]1CO1	4
COC(=O)CC(=O)/N=C/[C@H]1CO1	0

C9H10O (±0.8 kJ/mol):

isomer	enthalpy above the lowest of these (kJ/mol)
CC#C[C@@H]1C=C[C@@H](O)C=C1	1
CC#C[C@@H]1C=C[C@H](O)C=C1	0

C13H14N4O (±1.2 kJ/mol):

isomer	enthalpy above the lowest of these (kJ/mol)
ONc1cccc(/C=N\c2c[nH]c3c2CCN3)c1	13
ONc1cccc(/C=N/c2c[nH]c3c2CCN3)c1	0

C18H26N2O2S (±1.4 kJ/mol):

isomer	enthalpy above the lowest of these (kJ/mol)
O=C(C[C@]1(CCC[C@@H]2CCCNC2)CSCO1)c1cccnc1	1
O=C(C[C@]1(CCC[C@H]2CCCNC2)CSCO1)c1cccnc1	0

C5H7BN2O3 (±0.9 kJ/mol):

isomer	enthalpy above the lowest of these (kJ/mol)
N#CC[C@H]1NC(=O)[C@@H]1B(O)O	0
N#CC[C@H]1NC(=O)[C@H]1B(O)O	0

C6H7FO2 (±0.8 kJ/mol):

isomer	enthalpy above the lowest of these (kJ/mol)
C#CO[C@H]1OCC[C@H]1F	11
C#CO[C@H]1OCC[C@@H]1F	0

C21H24N2 (±1.4 kJ/mol):

isomer	enthalpy above the lowest of these (kJ/mol)
C(=C/c1cccc2c1CCCCNC2)/c1cnc2c(c1)CCC2	12
C(=C\c1cccc2c1CCCCNC2)/c1cnc2c(c1)CCC2	0